Computed vibrations of C=C[C@@H]1C[C@@H](CO)[C@@H]2C[C@H](C)CCS[C@]12C=O, C14H22O2S (isolated molecules, harmonic)

Vibrational wavenumbers, cm⁻¹: 41, 74, 78, 90, 102, 111, 142, 174, 197, 222, 227, 233, 257, 278, 295, 297, 312, 343, 371, 386, 395, 425, 435, 448, 489, 512, 573, 640, 686, 709, 720, 773, 798, 857, 865, 876, 893, 917, 930, 938, 950, 964, 972, 1008, 1014, 1034, 1039, 1057, 1062, 1086, 1094, 1104, 1119, 1132, 1161, 1174, 1183, 1202, 1239, 1244, 1246, 1252, 1281, 1296, 1307, 1316, 1328, 1330, 1337, 1352, 1354, 1366, 1389, 1397, 1404, 1411, 1413, 1418, 1434, 1467, 1468, 1473, 1485, 1505, 1506, 1508, 1514, 1691, 1746, 2956, 2995, 2999, 3012, 3015, 3028, 3029, 3039, 3040, 3045, 3054, 3061, 3065, 3086, 3101, 3103, 3108, 3112, 3142, 3155, 3238, 3783
Zero-point energy: 9.244 eV
Entropy at 298.15 K (vibrations below 60 cm^-1 counted as 60): 551.9 J/(mol K)
Rotational constants (GHz): 0.485, 0.400, 0.327